Conformers (computed, isolated molecules, atoms numbered as in the SMILES, hydrogens last, machine-learned potential, ±0.1 kcal/mol)

N#CCCO/C=C/c1ccc(N)cc1

{"conformer": "1", "shape": "C2-C3-C4-O5 -180°; C3-C4-O5-C6 178°; C4-O5-C6-C7 1°; C6-C7-C8-C9 22°; C10-C11-N12-H23 -28°", "delta_e_kcal_per_mol": 0.00}
{"conformer": "2", "shape": "C2-C3-C4-O5 -65°; C3-C4-O5-C6 180°; C4-O5-C6-C7 1°; C6-C7-C8-C9 157°; C10-C11-N12-H23 -156°", "delta_e_kcal_per_mol": 0.55}
{"conformer": "3", "shape": "C2-C3-C4-O5 -179°; C3-C4-O5-C6 79°; C4-O5-C6-C7 3°; C6-C7-C8-C9 -160°; C10-C11-N12-H23 26°", "delta_e_kcal_per_mol": 1.01}
{"conformer": "4", "shape": "C2-C3-C4-O5 179°; C3-C4-O5-C6 -75°; C4-O5-C6-C7 150°; C6-C7-C8-C9 -22°; C10-C11-N12-H23 28°", "delta_e_kcal_per_mol": 1.61}
{"conformer": "5", "shape": "C2-C3-C4-O5 -180°; C3-C4-O5-C6 -177°; C4-O5-C6-C7 -155°; C6-C7-C8-C9 -159°; C10-C11-N12-H23 26°", "delta_e_kcal_per_mol": 1.76}

N#CCCO/C=C\c1ccc(N)cc1

{"conformer": "1", "shape": "C2-C3-C4-O5 179°; C3-C4-O5-C6 -77°; C4-O5-C6-C7 157°; C6-C7-C8-C9 -173°; C10-C11-N12-H23 156°", "delta_e_kcal_per_mol": 0.00}
{"conformer": "2", "shape": "C2-C3-C4-O5 178°; C3-C4-O5-C6 175°; C4-O5-C6-C7 168°; C6-C7-C8-C9 4°; C10-C11-N12-H23 157°", "delta_e_kcal_per_mol": 0.14}
{"conformer": "3", "shape": "C2-C3-C4-O5 -60°; C3-C4-O5-C6 -173°; C4-O5-C6-C7 -155°; C6-C7-C8-C9 -176°; C10-C11-N12-H23 28°", "delta_e_kcal_per_mol": 0.33}
{"conformer": "4", "shape": "C2-C3-C4-O5 -61°; C3-C4-O5-C6 -175°; C4-O5-C6-C7 -165°; C6-C7-C8-C9 8°; C10-C11-N12-H23 -26°", "delta_e_kcal_per_mol": 0.35}

N#CCCO/C=C\c1ccccc1

{"conformer": "1", "shape": "C2-C3-C4-O5 179°; C3-C4-O5-C6 -79°; C4-O5-C6-C7 161°; C6-C7-C8-C9 6°", "delta_e_kcal_per_mol": 0.00}
{"conformer": "2", "shape": "C2-C3-C4-O5 -179°; C3-C4-O5-C6 -177°; C4-O5-C6-C7 -171°; C6-C7-C8-C9 -4°", "delta_e_kcal_per_mol": 0.06}
{"conformer": "3", "shape": "C2-C3-C4-O5 -62°; C3-C4-O5-C6 -175°; C4-O5-C6-C7 -170°; C6-C7-C8-C9 8°", "delta_e_kcal_per_mol": 0.33}

N#CCO/C=C/C(F)F

{"conformer": "1", "shape": "C2-C3-O4-C5 -72°; C3-O4-C5-C6 3°; C5-C6-C7-F8 3°", "delta_e_kcal_per_mol": 0.00}
{"conformer": "2", "shape": "C2-C3-O4-C5 -180°; C3-O4-C5-C6 0°; C5-C6-C7-F8 122°", "delta_e_kcal_per_mol": 0.06}
{"conformer": "3", "shape": "C2-C3-O4-C5 -72°; C3-O4-C5-C6 2°; C5-C6-C7-F8 -122°", "delta_e_kcal_per_mol": 0.67}
{"conformer": "4", "shape": "C2-C3-O4-C5 -180°; C3-O4-C5-C6 -1°; C5-C6-C7-F8 -5°", "delta_e_kcal_per_mol": 0.95}
{"conformer": "5", "shape": "C2-C3-O4-C5 63°; C3-O4-C5-C6 166°; C5-C6-C7-F8 -123°", "delta_e_kcal_per_mol": 1.47}

14
N#CCO/C=C/C(F)F conformer 1, 0.00 kcal/mol
N -1.401 -1.791 -2.204
C -0.543 -1.023 -2.099
C 0.542 -0.036 -1.977
O 1.427 -0.336 -0.924
C 0.962 -0.144 0.337
C -0.262 0.239 0.694
C -0.622 0.425 2.126
F 0.450 0.231 2.936
F -1.052 1.702 2.330
H 1.135 -0.053 -2.886
H 0.108 0.958 -1.852
H 1.735 -0.348 1.061
H -1.064 0.415 -0.007
H -1.417 -0.238 2.464

14
N#CCO/C=C/C(F)F conformer 2, 0.06 kcal/mol
N 4.052 -1.661 -0.182
C 2.952 -1.328 -0.078
C 1.547 -0.953 0.081
O 1.370 0.329 -0.487
C 0.112 0.816 -0.416
C -0.959 0.230 0.121
C -2.260 0.936 0.098
F -3.194 0.191 -0.555
F -2.731 1.107 1.364
H 1.295 -0.943 1.143
H 0.918 -1.689 -0.424
H 0.062 1.796 -0.870
H -0.951 -0.746 0.583
H -2.214 1.914 -0.380

14
N#CCO/C=C/C(F)F conformer 3, 0.67 kcal/mol
N 1.489 2.482 1.250
C 0.972 2.159 0.269
C 0.335 1.766 -0.999
O -0.943 1.205 -0.814
C -0.995 -0.036 -0.271
C 0.029 -0.778 0.149
C -0.193 -2.137 0.716
F 0.320 -2.202 1.975
F -1.516 -2.426 0.807
H 0.189 2.655 -1.605
H 0.993 1.076 -1.530
H -2.015 -0.380 -0.211
H 1.057 -0.450 0.128
H 0.278 -2.932 0.138

14
N#CCO/C=C/C(F)F conformer 4, 0.95 kcal/mol
N 1.947 3.561 -1.650
C 1.339 2.646 -1.296
C 0.531 1.498 -0.883
O 1.202 0.849 0.176
C 0.578 -0.245 0.668
C -0.592 -0.749 0.273
C -1.153 -1.976 0.902
F -0.285 -2.517 1.793
F -1.386 -2.917 -0.056
H -0.452 1.849 -0.562
H 0.404 0.823 -1.732
H 1.157 -0.693 1.459
H -1.192 -0.319 -0.514
H -2.097 -1.810 1.421

N#CCO/C=C\C(F)F

{"conformer": "1", "shape": "C2-C3-O4-C5 67°; C3-O4-C5-C6 173°; C5-C6-C7-F8 -119°", "delta_e_kcal_per_mol": 0.00}
{"conformer": "2", "shape": "C2-C3-O4-C5 64°; C3-O4-C5-C6 161°; C5-C6-C7-F8 -120°", "delta_e_kcal_per_mol": 0.01}
{"conformer": "3", "shape": "C2-C3-O4-C5 -66°; C3-O4-C5-C6 -179°; C5-C6-C7-F8 -123°", "delta_e_kcal_per_mol": 0.01}
{"conformer": "4", "shape": "C2-C3-O4-C5 -180°; C3-O4-C5-C6 -176°; C5-C6-C7-F8 -123°", "delta_e_kcal_per_mol": 1.14}
{"conformer": "5", "shape": "C2-C3-O4-C5 179°; C3-O4-C5-C6 1°; C5-C6-C7-F8 -60°", "delta_e_kcal_per_mol": 3.30}

14
N#CCO/C=C\C(F)F conformer 1, 0.00 kcal/mol
N 3.612 -0.311 -0.624
C 2.612 0.161 -0.962
C 1.335 0.770 -1.368
O 0.227 0.118 -0.788
C 0.136 0.249 0.568
C -0.924 -0.185 1.243
C -2.092 -0.833 0.598
F -3.217 -0.097 0.825
F -2.313 -2.054 1.156
H 1.352 1.829 -1.105
H 1.220 0.678 -2.444
H 0.983 0.711 1.059
H -0.948 -0.070 2.316
H -1.984 -0.964 -0.476

14
N#CCO/C=C\C(F)F conformer 2, 0.01 kcal/mol
N -1.017 0.721 -3.530
C -0.167 0.506 -2.778
C 0.903 0.209 -1.811
O 0.503 0.455 -0.480
C -0.512 -0.344 -0.036
C -0.758 -0.509 1.260
C 0.061 0.109 2.332
F 0.594 -0.864 3.125
F -0.726 0.871 3.139
H 1.220 -0.827 -1.943
H 1.749 0.862 -2.004
H -1.125 -0.803 -0.802
H -1.596 -1.116 1.564
H 0.873 0.729 1.963

14
N#CCO/C=C\C(F)F conformer 3, 0.01 kcal/mol
N -1.117 2.927 -1.818
C -0.802 2.511 -0.787
C -0.423 1.961 0.525
O 0.216 0.709 0.411
C -0.580 -0.295 -0.058
C -0.128 -1.537 -0.206
C 1.262 -1.943 0.115
F 1.847 -2.499 -0.981
F 1.255 -2.910 1.076
H 0.288 2.629 1.002
H -1.316 1.892 1.149
H -1.597 -0.020 -0.308
H -0.795 -2.299 -0.579
H 1.890 -1.127 0.460

14
N#CCO/C=C\C(F)F conformer 4, 1.14 kcal/mol
N -0.256 -3.988 0.104
C -0.630 -2.910 0.285
C -1.146 -1.562 0.526
O -0.157 -0.634 0.126
C -0.525 0.665 0.306
C 0.246 1.675 -0.086
C 1.556 1.487 -0.758
F 2.534 2.115 -0.048
F 1.535 2.076 -1.986
H -2.063 -1.427 -0.050
H -1.374 -1.456 1.588
H -1.478 0.827 0.794
H -0.084 2.688 0.084
H 1.841 0.446 -0.884

N#CCO/C=C/[C@H]1CO1

{"conformer": "1", "shape": "C2-C3-O4-C5 72°; C3-O4-C5-C6 -4°; C5-C6-C7-C8 155°", "delta_e_kcal_per_mol": 0.00}
{"conformer": "2", "shape": "C2-C3-O4-C5 -71°; C3-O4-C5-C6 2°; C5-C6-C7-C8 -73°", "delta_e_kcal_per_mol": 0.59}
{"conformer": "3", "shape": "C2-C3-O4-C5 72°; C3-O4-C5-C6 -3°; C5-C6-C7-C8 -75°", "delta_e_kcal_per_mol": 0.78}
{"conformer": "4", "shape": "C2-C3-O4-C5 179°; C3-O4-C5-C6 0°; C5-C6-C7-C8 -72°", "delta_e_kcal_per_mol": 1.50}
{"conformer": "5", "shape": "C2-C3-O4-C5 71°; C3-O4-C5-C6 -162°; C5-C6-C7-C8 -72°", "delta_e_kcal_per_mol": 2.07}

16
N#CCO/C=C/[C@H]1CO1 conformer 1, 0.00 kcal/mol
N -3.090 0.982 -0.556
C -2.626 0.333 0.280
C -2.047 -0.485 1.360
O -1.324 -1.589 0.874
C -0.128 -1.314 0.282
C 0.409 -0.117 0.044
C 1.719 -0.003 -0.616
C 2.087 1.197 -1.366
O 2.620 0.966 -0.060
H -2.857 -0.892 1.959
H -1.421 0.150 1.989
H 0.366 -2.233 0.002
H -0.084 0.810 0.303
H 2.195 -0.938 -0.890
H 1.376 2.011 -1.432
H 2.804 1.123 -2.174

16
N#CCO/C=C/[C@H]1CO1 conformer 2, 0.59 kcal/mol
N -2.737 1.026 1.555
C -1.616 1.190 1.779
C -0.188 1.398 2.085
O 0.561 1.749 0.951
C 0.758 0.768 0.024
C 0.292 -0.480 0.053
C 0.584 -1.420 -1.053
C -0.059 -1.287 -2.364
O 1.303 -0.895 -2.165
H 0.207 0.494 2.555
H -0.099 2.226 2.781
H 1.366 1.127 -0.792
H -0.331 -0.857 0.852
H 0.902 -2.414 -0.755
H -0.748 -0.466 -2.514
H -0.194 -2.159 -2.991

16
N#CCO/C=C/[C@H]1CO1 conformer 3, 0.78 kcal/mol
N 0.279 -0.058 3.644
C -0.248 0.577 2.835
C -0.945 1.386 1.819
O -0.084 1.861 0.817
C 0.374 0.940 -0.078
C 0.145 -0.373 -0.080
C 0.707 -1.234 -1.145
C 0.156 -1.250 -2.505
O 1.381 -0.573 -2.212
H -1.366 2.263 2.302
H -1.755 0.790 1.391
H 0.982 1.410 -0.836
H -0.419 -0.871 0.696
H 1.207 -2.134 -0.803
H -0.679 -0.599 -2.729
H 0.263 -2.135 -3.118

16
N#CCO/C=C/[C@H]1CO1 conformer 4, 1.50 kcal/mol
N -2.838 -0.319 -3.915
C -2.042 -0.239 -3.082
C -0.996 -0.121 -2.065
O -1.531 -0.548 -0.835
C -0.663 -0.513 0.211
C 0.611 -0.118 0.192
C 1.426 -0.132 1.428
C 1.220 0.840 2.508
O 0.759 -0.509 2.629
H -0.667 0.920 -2.008
H -0.144 -0.740 -2.357
H -1.135 -0.859 1.118
H 1.106 0.215 -0.709
H 2.420 -0.556 1.330
H 0.434 1.576 2.392
H 2.041 1.101 3.163